Computed conformers of O=C(Nc1nnco1)c1ccccc1 (gas phase, atoms numbered as in the SMILES, hydrogens last, ±0.4 kJ/mol)

{"conformer": "1", "shape": "O1-C2-N3-C4 -3°; C2-N3-C4-N5 -148°; O1-C2-C9-C10 21°", "energy_above_the_lowest_kj_per_mol": 0.00}
{"conformer": "2", "shape": "O1-C2-N3-C4 -162°; C2-N3-C4-N5 -146°; O1-C2-C9-C10 -141°", "energy_above_the_lowest_kj_per_mol": 7.92}
{"conformer": "3", "shape": "O1-C2-N3-C4 -146°; C2-N3-C4-N5 -3°; O1-C2-C9-C10 34°", "energy_above_the_lowest_kj_per_mol": 10.88}
{"conformer": "4", "shape": "O1-C2-N3-C4 -1°; C2-N3-C4-N5 -12°; O1-C2-C9-C10 -23°", "energy_above_the_lowest_kj_per_mol": 12.19}